Conformers, computed (gas phase, atoms numbered as in the SMILES, hydrogens last, from a machine-learned potential, ±0.1 kcal/mol)

**NC#Cc1c(NCc2cc[nH]c2)ccnc1[N+](=O)[O-]**

conformer  shape                                                                       energy above the lowest (kcal/mol)
1          C4-C5-N6-C7 -176°; C5-N6-C7-C8 180°; N6-C7-C8-C9 66°; N15-C16-N17-O18 90°   0.00
2          C4-C5-N6-C7 -177°; C5-N6-C7-C8 65°; N6-C7-C8-C9 40°; N15-C16-N17-O18 -105°  0.44
3          C4-C5-N6-C7 -173°; C5-N6-C7-C8 64°; N6-C7-C8-C9 43°; N15-C16-N17-O18 99°    0.45
4          C4-C5-N6-C7 171°; C5-N6-C7-C8 -62°; N6-C7-C8-C9 -42°; N15-C16-N17-O18 95°   0.45

**CC/C=C/CN(C)C**

conformer  shape                                                 energy above the lowest (kcal/mol)
1          C1-C2-C3-C4 118°; C3-C4-C5-N6 124°; C4-C5-N6-C7 169°  0.00
2          C1-C2-C3-C4 117°; C3-C4-C5-N6 -125°; C4-C5-N6-C7 68°  0.05
3          C1-C2-C3-C4 -1°; C3-C4-C5-N6 -125°; C4-C5-N6-C7 68°   0.14
4          C1-C2-C3-C4 117°; C3-C4-C5-N6 15°; C4-C5-N6-C7 75°    1.10
5          C1-C2-C3-C4 118°; C3-C4-C5-N6 -16°; C4-C5-N6-C7 -75°  1.17

**NN[C@@H]1CN(C(=O)O)C[C@@]1(N)C(F)(F)F**

conformer  shape                                                                                            energy above the lowest (kcal/mol)
1          H16-N1-N2-C3 -91°; N1-N2-C3-C4 -161°; C4-N5-C6-O7 -176°; N5-C6-O8-H22 179°; C9-C10-N11-H25 51°   0.00
2          H16-N1-N2-C3 -152°; N1-N2-C3-C4 -73°; C4-N5-C6-O7 -176°; N5-C6-O8-H22 179°; C9-C10-N11-H25 173°  0.08
3          H16-N1-N2-C3 -153°; N1-N2-C3-C4 -74°; C4-N5-C6-O7 1°; N5-C6-O8-H22 -180°; C9-C10-N11-H25 56°     0.22
4          H16-N1-N2-C3 32°; N1-N2-C3-C4 -73°; C4-N5-C6-O7 -175°; N5-C6-O8-H22 179°; C9-C10-N11-H25 56°     0.36
5          H16-N1-N2-C3 -91°; N1-N2-C3-C4 -162°; C4-N5-C6-O7 0°; N5-C6-O8-H22 -180°; C9-C10-N11-H25 53°     0.44

**NN[C@@H]1CN(C(=O)O)C[C@]1(N)C(F)(F)F**

conformer  shape                                                                                            energy above the lowest (kcal/mol)
1          H16-N1-N2-C3 89°; N1-N2-C3-C4 -170°; C4-N5-C6-O7 0°; N5-C6-O8-H22 180°; C9-C10-N11-H25 170°      0.00
2          H16-N1-N2-C3 144°; N1-N2-C3-C4 -163°; C4-N5-C6-O7 -4°; N5-C6-O8-H22 179°; C9-C10-N11-H25 177°    1.15
3          H16-N1-N2-C3 -83°; N1-N2-C3-C4 -170°; C4-N5-C6-O7 0°; N5-C6-O8-H22 180°; C9-C10-N11-H25 83°      1.24
4          H16-N1-N2-C3 -93°; N1-N2-C3-C4 -164°; C4-N5-C6-O7 -177°; N5-C6-O8-H22 180°; C9-C10-N11-H25 -56°  1.65
5          H16-N1-N2-C3 -32°; N1-N2-C3-C4 -176°; C4-N5-C6-O7 0°; N5-C6-O8-H22 180°; C9-C10-N11-H25 61°      1.93

**C(=N\C[C@@H]1CO1)/c1ccco1**

conformer  shape                                                energy above the lowest (kcal/mol)
1          C1-N2-C3-C4 96°; N2-C3-C4-C5 14°; N2-C1-C7-C8 1°     0.00
2          C1-N2-C3-C4 -112°; N2-C3-C4-C5 149°; N2-C1-C7-C8 0°  0.11
3          C1-N2-C3-C4 125°; N2-C3-C4-C5 -99°; N2-C1-C7-C8 0°   0.47
4          C1-N2-C3-C4 -122°; N2-C3-C4-C5 -91°; N2-C1-C7-C8 0°  0.67

**O=C(Cc1ccco1)C[C@@H](O)CCl**

conformer  shape                                                                                                                           energy above the lowest (kcal/mol)
1          O1-C2-C3-C4 144°; C2-C3-C4-C5 117°; O1-C2-C9-C10 22°; C2-C9-C10-O11 -62°; C9-C10-O11-H22 53°; hydrogen bond O11-H···O1 2.02 Å   0.00
2          O1-C2-C3-C4 10°; C2-C3-C4-C5 -105°; O1-C2-C9-C10 22°; C2-C9-C10-O11 -62°; C9-C10-O11-H22 53°; hydrogen bond O11-H···O1 2.03 Å   0.95
3          O1-C2-C3-C4 127°; C2-C3-C4-C5 123°; O1-C2-C9-C10 -12°; C2-C9-C10-O11 167°; C9-C10-O11-H22 73°                                   1.03
4          O1-C2-C3-C4 104°; C2-C3-C4-C5 -91°; O1-C2-C9-C10 -12°; C2-C9-C10-O11 62°; C9-C10-O11-H22 -60°; hydrogen bond O11-H···O1 2.06 Å  1.27
5          O1-C2-C3-C4 -108°; C2-C3-C4-C5 89°; O1-C2-C9-C10 9°; C2-C9-C10-O11 167°; C9-C10-O11-H22 176°                                    1.71